# Conformers, calculated (isolated molecules, atoms numbered as in the SMILES, hydrogens last, from a machine-learned potential, ±0.4 kJ/mol)

## C[C@@H]1CCC[C@]1(F)[C@@H](O)c1cnn[nH]1

conformer,shape,ΔE (kJ/mol)
1,C5-C6-C8-O9 55°; C6-C8-O9-H26 58°; C6-C8-C10-C11 136°,0.00
2,C5-C6-C8-O9 176°; C6-C8-O9-H26 -50°; C6-C8-C10-C11 65°,4.63
3,C5-C6-C8-O9 54°; C6-C8-O9-H26 61°; C6-C8-C10-C11 -21°,5.34
4,C5-C6-C8-O9 165°; C6-C8-O9-H26 -48°; C6-C8-C10-C11 52°,6.13
5,C5-C6-C8-O9 59°; C6-C8-O9-H26 -53°; C6-C8-C10-C11 117°,6.98

## C[C@@H]1CCC[C@@]1(O)Br

conformer,shape,ΔE (kJ/mol)
1,C5-C6-O7-H19 57°,0.00
2,C5-C6-O7-H19 57°,3.47
3,C5-C6-O7-H19 180°,3.82

## C[C@@H]1CCC[C@@H]1C#C[C@@H]1CCCN[C@@H]2CCCC[C@@H]12

conformer,shape,ΔE (kJ/mol)
1,N13 on C14 equatorial; C9 on C19 equatorial,0.00
2,N13 on C14 equatorial; C9 on C19 equatorial,1.97
3,differs in other angles,24.30
4,differs in other angles,27.52
5,differs in other angles,28.19

## C[C@@H]1CCC[C@@H]1C#C[C@@H]1CCCN[C@H]2CCCC[C@@H]12

conformer,shape,ΔE (kJ/mol)
1,N13 on C14 axial; C9 on C19 equatorial,0.00
2,differs in other angles,5.93
3,N13 on C14 equatorial; C9 on C19 axial,14.65
4,differs in other angles,17.72
5,differs in other angles,29.71

## C[C@@H]1CCC[C@@H]1C#C[C@@H]1CCCN[C@H]2CCCC[C@H]12

conformer,shape,ΔE (kJ/mol)
1,N13 on C14 equatorial; C9 on C19 equatorial,0.00
2,differs in other angles,3.31
3,differs in other angles,8.33
4,N13 on C14 equatorial; C9 on C19 equatorial,11.23
5,differs in other angles,25.27

## C[C@@H]1CCC[C@@H]1C(=O)[C@@H]1CC[C@H]2CCCC[C@@H]21

conformer,shape,ΔE (kJ/mol)
1,C5-C6-C7-O8 -95°; C6-C7-C9-C10 -148°; C11 on C12 equatorial; C9 on C17 equatorial,0.00
2,C5-C6-C7-O8 -30°; C6-C7-C9-C10 -84°; C11 on C12 equatorial; C9 on C17 equatorial,1.07
3,C5-C6-C7-O8 -43°; C6-C7-C9-C10 31°; C11 on C12 equatorial; C9 on C17 equatorial,9.60
4,C5-C6-C7-O8 -93°; C6-C7-C9-C10 8°; C11 on C12 equatorial; C9 on C17 equatorial,15.99
5,C5-C6-C7-O8 177°; C6-C7-C9-C10 -79°; C11 on C12 equatorial; C9 on C17 equatorial,16.62